Proton affinities of CSc1cc(C#N)n[nH]1 (computed, isolated molecules, 298.15 K, from a machine-learned potential, ±0.5 kcal/mol):

ion formed	atom	proton affinity (kcal/mol)
CSc1cc(C#N)[nH+][nH]1	N	204.3
CSc1cc(C#[NH+])n[nH]1	N	194.9
C[SH+]c1cc(C#N)n[nH]1	S	179.8